**Bonds broken and formed (computed, gas phase, 298.15 K, bond dissociation enthalpies in kcal/mol, ±0.6 kcal/mol)**

FC(F)(F)c1ccc(C2CCCO2)cc1 + CCl → CC(F)(F)F + Clc1ccc(C2CCCO2)cc1: ΔH -5.4 kcal/mol
  broken: C-C in FC(F)(F)c1ccc(C2CCCO2)cc1 111.2, C-Cl in CCl 83.6
  formed: C-C in CC(F)(F)F 102.9, C-Cl in Clc1ccc(C2CCCO2)cc1 97.3